Conformers of CP(C)[C@H]1C[C@@H]1Oc1ccccc1 (calculated, isolated molecules, atoms numbered as in the SMILES, hydrogens last, ±0.1 kcal/mol)

{"conformer": "1", "shape": "C1-P2-C4-C5 -175°; C5-C6-O7-C8 -152°; C6-O7-C8-C9 176°", "delta_e_kcal_per_mol": 0.00}
{"conformer": "2", "shape": "C1-P2-C4-C5 81°; C5-C6-O7-C8 -154°; C6-O7-C8-C9 179°", "delta_e_kcal_per_mol": 0.02}
{"conformer": "3", "shape": "C1-P2-C4-C5 -165°; C5-C6-O7-C8 83°; C6-O7-C8-C9 -1°", "delta_e_kcal_per_mol": 0.38}